Computed bond strengths of CC(=O)OCC(C)(C)C=O (gas phase, 298.15 K, machine-learned potential, ±0.5 kcal/mol):

bond: radicals formed; bond dissociation enthalpy (kcal/mol)
- C-H: [CH2]C(C)(C=O)COC(C)=O + [H] (hydrogen atom); 101.7
- C-O: C[C]=O (acetyl radical) + CC(C)(C=O)C[O]; 99.6
- C-H: [CH2]C(=O)OCC(C)(C)C=O + [H] (hydrogen atom); 98.5
- C-H: CC(=O)O[CH]C(C)(C)C=O + [H] (hydrogen atom); 97.8
- C-C: [CH3] (methyl radical) + CC(C)(C=O)CO[C]=O; 94.7
- C-H: CC(=O)OCC(C)(C)[C]=O + [H] (hydrogen atom); 89.2
- C-O: CC([O])=O + [CH2]C(C)(C)C=O; 88.6
- C-C: C[C](C)COC(C)=O + [CH]=O (formyl radical); 81.1
- C-C: C[C](C=O)COC(C)=O + [CH3] (methyl radical); 79.1
- C-C: [CH2]OC(C)=O + C[C](C)C=O; 75.5